# Calculated geometry of CC(=O)O/C=C/[C@@H]1C[C@H]1P(C)C, C9H15O2P (isolated molecules, Å, at the energy minimum)

27
C9H15O2P
C 0.56 -3.51 3.65
C 0.05 -2.54 2.63
O -1.11 -2.36 2.36
O 1.08 -1.89 2.04
C 0.76 -0.99 1.04
C 1.72 -0.26 0.48
C 1.48 0.73 -0.59
C 1.27 2.18 -0.26
C 0.12 1.35 -0.79
P -0.45 1.63 -2.49
C -1.83 2.79 -2.16
C -1.40 0.08 -2.74
H 1.28 -3.03 4.30
H 1.07 -4.32 3.13
H -0.27 -3.91 4.22
H -0.29 -0.96 0.77
H 2.74 -0.39 0.83
H 2.04 0.55 -1.50
H 1.23 2.45 0.78
H 1.70 2.91 -0.92
H -0.64 1.09 -0.06
H -1.44 3.75 -1.83
H -2.51 2.40 -1.40
H -2.40 2.96 -3.08
H -0.71 -0.76 -2.78
H -1.93 0.13 -3.69
H -2.12 -0.08 -1.94

Rotational constants (GHz): 1.594, 0.318, 0.288